**Conformers of C=CO[C@@H](/C=C/c1ccccc1)CF (computed, isolated molecules, atoms numbered as in the SMILES, hydrogens last, ±0.1 kcal/mol)**

conformer: shape, energy above the lowest (kcal/mol)
1: C1-C2-O3-C4 -7°; C2-O3-C4-C5 81°; O3-C4-C5-C6 9°; C5-C6-C7-C8 166°; O3-C4-C13-F14 70°, 0.00
2: C1-C2-O3-C4 -1°; C2-O3-C4-C5 73°; O3-C4-C5-C6 -150°; C5-C6-C7-C8 -21°; O3-C4-C13-F14 173°, 0.66
3: C1-C2-O3-C4 -169°; C2-O3-C4-C5 80°; O3-C4-C5-C6 6°; C5-C6-C7-C8 163°; O3-C4-C13-F14 71°, 0.93
4: C1-C2-O3-C4 -7°; C2-O3-C4-C5 81°; O3-C4-C5-C6 8°; C5-C6-C7-C8 -169°; O3-C4-C13-F14 -68°, 1.47
5: C1-C2-O3-C4 1°; C2-O3-C4-C5 158°; O3-C4-C5-C6 -123°; C5-C6-C7-C8 -2°; O3-C4-C13-F14 -68°, 1.50